# Electron affinities of radicals (computed, isolated molecules, 298.15 K, ±0.5 kcal/mol)

radical: anion, electron affinity (kcal/mol)
- [C]#CCCC(=O)OO: [C-]#CCCC(=O)OO, 83.9
- C#CC[CH]C(=O)OO: C#CC[CH-]C(=O)OO, 53.9
- C#CCCC(=O)O[O]: C#CCCC(=O)O[O-], 60.6
- O=C[CH]CO: O=C[CH-]CO, 50.1
- [O]CCC=O: O=CCC[O-], 52.4